**Conformers, calculated (gas phase, atoms numbered as in the SMILES, hydrogens last, from a machine-learned potential, ±0.1 kcal/mol)**

C=C[C@H](N/C=C\C(N)=O)OC(C)=O:

conformer,shape,energy above the lowest (kcal/mol)
1,C1-C2-C3-N4 -125°; C2-C3-N4-C5 150°; C3-N4-C5-C6 173°; C5-C6-C7-N8 -179°; C6-C7-N8-H21 -12°; hydrogen bond N4-H···O9 1.90 Å,0.00
2,C1-C2-C3-N4 -13°; C2-C3-N4-C5 157°; C3-N4-C5-C6 167°; C5-C6-C7-N8 -179°; C6-C7-N8-H21 -10°; hydrogen bond N4-H···O9 1.92 Å,0.56
3,C1-C2-C3-N4 123°; C2-C3-N4-C5 -51°; C3-N4-C5-C6 -165°; C5-C6-C7-N8 179°; C6-C7-N8-H21 172°; hydrogen bond N4-H···O9 1.92 Å,1.44
4,C1-C2-C3-N4 -18°; C2-C3-N4-C5 -62°; C3-N4-C5-C6 -166°; C5-C6-C7-N8 179°; C6-C7-N8-H21 172°; hydrogen bond N4-H···O9 1.91 Å,1.66
5,C1-C2-C3-N4 -32°; C2-C3-N4-C5 -46°; C3-N4-C5-C6 -169°; C5-C6-C7-N8 179°; C6-C7-N8-H21 174°; hydrogen bond N4-H···O9 1.90 Å,3.26

C1CC[C@H]2COC[C@H]2C[C@H](CCC[C@]23CCCC[C@H]2CCN3)C1:

conformer,shape,energy above the lowest (kcal/mol)
1,C9-C10-C11-C12 73°; C10-C11-C12-C13 71°; C11-C12-C13-C14 -173°; C12-C13-C14-C15 -56°,0.00
2,C9-C10-C11-C12 73°; C10-C11-C12-C13 -178°; C11-C12-C13-C14 -178°; C12-C13-C14-C15 -174°,1.12
3,C9-C10-C11-C12 86°; C10-C11-C12-C13 -70°; C11-C12-C13-C14 -167°; C12-C13-C14-C15 -54°,2.16
4,C9-C10-C11-C12 168°; C10-C11-C12-C13 -170°; C11-C12-C13-C14 -64°; C12-C13-C14-C15 -51°,3.37
5,C9-C10-C11-C12 55°; C10-C11-C12-C13 55°; C11-C12-C13-C14 179°; C12-C13-C14-C15 -58°,3.70

C1CC[C@H]2COC[C@H]2C[C@@H](CCC[C@@]23CCCC[C@H]2CCN3)C1:

conformer,shape,energy above the lowest (kcal/mol)
1,C9-C10-C11-C12 -176°; C10-C11-C12-C13 56°; C11-C12-C13-C14 167°; C12-C13-C14-C15 57°; C13 on C14 axial; N22 on C14 equatorial; C20 on C19 equatorial,0.00
2,C9-C10-C11-C12 -163°; C10-C11-C12-C13 60°; C11-C12-C13-C14 60°; C12-C13-C14-C15 47°; C13 on C14 axial; N22 on C14 equatorial; C20 on C19 equatorial,0.72
3,C9-C10-C11-C12 -65°; C10-C11-C12-C13 -65°; C11-C12-C13-C14 177°; C12-C13-C14-C15 59°; C13 on C14 axial; N22 on C14 equatorial; C20 on C19 equatorial,2.39
4,C9-C10-C11-C12 -124°; C10-C11-C12-C13 -65°; C11-C12-C13-C14 -175°; C12-C13-C14-C15 160°; C13 on C14 axial; N22 on C14 equatorial; C20 on C19 equatorial,5.48
5,C9-C10-C11-C12 69°; C10-C11-C12-C13 176°; C11-C12-C13-C14 60°; C12-C13-C14-C15 45°; C13 on C14 axial; N22 on C14 equatorial; C20 on C19 equatorial,7.14

O=C(c1nn[nH]n1)c1cccnc1C(=O)Oc1nncs1:

conformer,shape,energy above the lowest (kcal/mol)
1,O1-C2-C3-N4 -17°; O1-C2-C8-C9 -35°; N12-C13-C14-O15 131°; C13-C14-O16-C17 -171°; C14-O16-C17-N18 92°,0.00
2,O1-C2-C3-N4 171°; O1-C2-C8-C9 -42°; N12-C13-C14-O15 -32°; C13-C14-O16-C17 171°; C14-O16-C17-N18 -111°,1.49
3,O1-C2-C3-N4 -10°; O1-C2-C8-C9 -44°; N12-C13-C14-O15 -34°; C13-C14-O16-C17 170°; C14-O16-C17-N18 -79°,2.17
4,O1-C2-C3-N4 -165°; O1-C2-C8-C9 44°; N12-C13-C14-O15 -149°; C13-C14-O16-C17 -178°; C14-O16-C17-N18 -127°,2.99